## Isomers, computed (gas phase, 298.15 K)

### C10H16N2OS (±1 kJ/mol)

isomer: ΔH relative to the lowest isomer listed (kJ/mol)
- C#CN(N)[C@@]12C[C@@H]1CC[C@@H](OC)CS2: 0.0
- C#CN(N)[C@@]12C[C@@H]1CC[C@H](OC)CS2: 3.1
- C#CN(N)[C@@]12C[C@H]1CC[C@H](OC)CS2: 64.0
- C#CN(N)[C@@]12C[C@H]1CC[C@@H](OC)CS2: 71.3

### C10H15F3N2O2 (±1.1 kJ/mol)

- CO[C@@H]1CC[C@](C#N)(C(F)(F)F)CN1CCO: 0.0
- CO[C@@H]1CC[C@@](C#N)(C(F)(F)F)CN1CCO: 12.1

### C6H11NO4 (±2 kJ/mol)

- O=C(O)CCNC(=O)CCO: 0.0
- O=C(O)CCC(=O)NCCO: 6.0
- CC(=O)OCNC(=O)CCO: 28.1
- CN(CC(=O)O)C(=O)CCO: 40.5
- CN(CCO)C(=O)CC(=O)O: 45.1
- COC(=O)CC(=O)NCCO: 53.4
- CC(=O)OCC(=O)N(C)CO: 69.0
- COCC(=O)NCOC(C)=O: 79.4

### C10H18O3S2 (±1 kJ/mol)

- CS(=O)(=O)[C@@H]1C[C@@H]2CS[C@H](CO)C[C@H]2C1: 0.0
- CS(=O)(=O)[C@@H]1C[C@H]2CS[C@@H](CO)C[C@@H]2C1: 1.3
- CS(=O)(=O)[C@@H]1C[C@@H]2CS[C@@H](CO)C[C@H]2C1: 1.6
- CS(=O)(=O)[C@@H]1C[C@H]2CS[C@@H](CO)C[C@H]2C1: 5.2

### C13H13NO2 (±1.1 kJ/mol)

- Nc1ccc([C@@H](O)/C=C/c2ccco2)cc1: 0.0
- Nc1ccc([C@@H](O)/C=C\c2ccco2)cc1: 9.1

### C11H20OSi2 (±3 kJ/mol)

- COc1ccc([SiH2]C[Si](C)(C)C)cc1: 0.0
- COc1ccc(C[SiH2][Si](C)(C)C)cc1: 52.0

### C5H10N2O2 (±0.8 kJ/mol)

- NC[C@@H]1COC(=O)[C@@H]1N: 0.0
- NC[C@@H]1COC(=O)[C@H]1N: 0.0

### C12H15NO4 (±1.1 kJ/mol)

- CC(=O)c1ccccc1O[C@@H]1NCO[C@H]1CO: 0.0
- CC(=O)c1ccccc1O[C@@H]1NCO[C@@H]1CO: 5.1